Calculated reaction enthalpies from bond strengths (isolated molecules, 298.15 K, bond dissociation enthalpies in kJ/mol, machine-learned potential, ±2 kJ/mol)

C#Cc1ccc2nc(SC)[nH]c2c1 + [H][H] (hydrogen) -> C (methane) + C#Cc1ccc2nc(S)[nH]c2c1; broken C-S in C#Cc1ccc2nc(SC)[nH]c2c1 283, H-H in [H][H] (hydrogen) 435; formed C-H in C (methane) 438, S-H in C#Cc1ccc2nc(S)[nH]c2c1 330; ΔH 718 - 768 = -50 kJ/mol

NC(CO)C(=O)NCC(F)(F)F + O (water) -> NC(CO)C(=O)O + NCC(F)(F)F; broken C-N in NC(CO)C(=O)NCC(F)(F)F 422, O-H in O (water) 496; formed C-O in NC(CO)C(=O)O 459, N-H in NCC(F)(F)F 432; ΔH 918 - 891 = 27 kJ/mol